Conformers of NNCSc1c[nH]c(/N=C\c2ccon2)n1 (calculated, isolated molecules, atoms numbered as in the SMILES, hydrogens last, from a machine-learned potential, ±0.4 kJ/mol):

| conformer | shape | relative energy (kJ/mol) |
| --- | --- | --- |
| 1 | H17-N1-N2-C3 -87°; N1-N2-C3-S4 -60°; N2-C3-S4-C5 98°; C3-S4-C5-C6 108°; N7-C8-N9-C10 171°; hydrogen bond N1-H···N16 2.27 Å | 0.00 |
| 2 | H17-N1-N2-C3 -88°; N1-N2-C3-S4 -61°; N2-C3-S4-C5 100°; C3-S4-C5-C6 114°; N7-C8-N9-C10 175°; hydrogen bond N1-H···N16 2.27 Å | 0.17 |
| 3 | H17-N1-N2-C3 -79°; N1-N2-C3-S4 -57°; N2-C3-S4-C5 93°; C3-S4-C5-C6 -136°; N7-C8-N9-C10 -175° | 4.89 |
| 4 | H17-N1-N2-C3 81°; N1-N2-C3-S4 -175°; N2-C3-S4-C5 -65°; C3-S4-C5-C6 136°; N7-C8-N9-C10 -149° | 9.07 |
| 5 | H17-N1-N2-C3 -81°; N1-N2-C3-S4 74°; N2-C3-S4-C5 69°; C3-S4-C5-C6 -111°; N7-C8-N9-C10 -171° | 11.12 |